A relaxed molecule: calculated positions (Å); atoms in the order of the SMILES, hydrogens last

C[C@@H](CCCl)P(=O)(O)O:

{"atoms": ["C", "C", "C", "C", "Cl", "P", "O", "O", "O", "H", "H", "H", "H", "H", "H", "H", "H", "H", "H"],
 "positions": [[-0.114, 0.2, -1.691], [-0.024, 0.426, -0.181], [-0.768, -0.634, 0.637], [-2.242, -0.741, 0.3], [-3.099, 0.804, 0.585], [1.691, 0.565, 0.316], [2.501, 1.569, -0.37], [1.642, 0.776, 1.897], [2.196, -0.935, 0.158], [0.514, 0.91, -2.225], [0.209, -0.808, -1.95], [-1.138, 0.335, -2.032], [-0.446, 1.407, 0.056], [-0.322, -1.614, 0.448], [-0.66, -0.425, 1.701], [-2.409, -0.997, -0.741], [-2.727, -1.481, 0.929], [2.047, 1.619, 2.126], [3.149, -0.977, 0.037]]}

Double bond: P6=O7

Angles: C1–C2–C3 113°, C1–C2–P6 110°, C3–C2–P6 112°, C2–C3–C4 114°, C3–C4–Cl5 112°, C2–P6–O7 117°, C2–P6–O8 105°, C2–P6–O9 102°, O7–P6–O8 113°, O7–P6–O9 115°, O8–P6–O9 103°